# Computed bonds broken and formed (gas phase, 298.15 K, bond dissociation enthalpies in kJ/mol, machine-learned potential, ±1.9 kJ/mol)

CC#CCC=O + ammonia, N → formamide, NC=O + CC#CC
Broken: C-C in CC#CCC=O 297.1, N-H in ammonia, N 448.6
Formed: C-N in formamide, NC=O 416.0, C-H in CC#CC 379.9
ΔH = 745.7 - 795.9 = -50.2 kJ/mol

COCOC[N+](=O)[O-] + ammonia, N → methylamine, CN + O=[N+]([O-])COCO
Broken: C-O in COCOC[N+](=O)[O-] 347.6, N-H in ammonia, N 448.6
Formed: C-N in methylamine, CN 352.4, O-H in O=[N+]([O-])COCO 440.6
ΔH = 796.2 - 793.0 = 3.2 kJ/mol

Nc1nc(C(=O)O)cs1 + hydrogen fluoride, F → Nc1nc(F)cs1 + formic acid, O=CO
Broken: C-C in Nc1nc(C(=O)O)cs1 453.4, F-H in hydrogen fluoride, F 570.3
Formed: C-F in Nc1nc(F)cs1 532.8, C-H in formic acid, O=CO 411.6
ΔH = 1023.7 - 944.4 = 79.3 kJ/mol

[C-]#[N+]CCO + methane, C → [C-]#[N+]CC(C)O + hydrogen, [H][H]
Broken: C-H in [C-]#[N+]CCO 403.9, C-H in methane, C 438.0
Formed: C-C in [C-]#[N+]CC(C)O 372.7, H-H in hydrogen, [H][H] 435.4
ΔH = 841.9 - 808.1 = 33.8 kJ/mol